Calculated bond strengths of C=C(Br)C1CCCC1 (gas phase, 298.15 K, ±0.5 kcal/mol)

bond: radicals formed; bond dissociation enthalpy (kcal/mol)
C-Br: C=[C]C1CCCC1 + bromine atom ([Br]); 79.9
C-H: C=C(Br)[C]1CCCC1 + hydrogen atom ([H]); 82.3
C-H: C=C(Br)C1[CH]CCC1 + hydrogen atom ([H]); 97.0
C-H: C=C(Br)C1C[CH]CC1 + hydrogen atom ([H]); 97.2
C-C: C=[C]Br + [CH]1CCCC1; 97.7
C-H: [CH]=C(Br)C1CCCC1 + hydrogen atom ([H]); 110.0